# Reaction enthalpies from bond strengths, calculated (isolated molecules, 298.15 K, bond dissociation enthalpies in kcal/mol, from a machine-learned potential, ±0.5 kcal/mol)

O=C(NCO)OCCl + hydrogen fluoride (F) → O=C(NCF)OCCl + water (O): ΔH 2.0 kcal/mol
  broken: C-O in O=C(NCO)OCCl 92.8, F-H in hydrogen fluoride (F) 136.3
  formed: C-F in O=C(NCF)OCCl 108.5, O-H in water (O) 118.6